## Bond dissociation enthalpies, calculated (gas phase, 298.15 K, from a machine-learned potential, ±0.5 kcal/mol)

### CCC1CCCC1CN

| bond | radicals formed | bond dissociation enthalpy (kcal/mol) |
| --- | --- | --- |
| C-H | [CH2]CC1CCCC1CN + [H] (hydrogen atom) | 101.1 |
| N-H | CCC1CCCC1C[NH] + [H] (hydrogen atom) | 99.6 |
| C-H | C[CH]C1CCCC1CN + [H] (hydrogen atom) | 98.3 |
| C-H | CCC1CC[CH]C1CN + [H] (hydrogen atom) | 96.6 |
| C-H | CCC1[CH]CCC1CN + [H] (hydrogen atom) | 96.5 |
| C-H | CCC1C[CH]CC1CN + [H] (hydrogen atom) | 96.1 |
| C-H | CCC1CCC[C]1CN + [H] (hydrogen atom) | 95.9 |
| C-H | CC[C]1CCCC1CN + [H] (hydrogen atom) | 95.5 |
| C-H | CCC1CCCC1[CH]N + [H] (hydrogen atom) | 92.1 |
| C-C | [CH3] (methyl radical) + [CH2]C1CCCC1CN | 88.9 |
| C-C | [CH2]C (ethyl radical) + NCC1[CH]CCC1 | 85.4 |
| C-N | [CH2]C1CCCC1CC + [NH2] (amino radical) | 85.0 |
| C-C | CCC1[CH]CCC1 + [CH2]N | 78.9 |

### Cc1cncc(C#N)c1

| bond | radicals formed | bond dissociation enthalpy (kcal/mol) |
| --- | --- | --- |
| C-C | Cc1c[c]cnc1 + [C]#N | 132.8 |
| C-H | Cc1[c]c(C#N)cnc1 + [H] (hydrogen atom) | 113.6 |
| C-H | Cc1cn[c]c(C#N)c1 + [H] (hydrogen atom) | 108.8 |
| C-H | Cc1[c]ncc(C#N)c1 + [H] (hydrogen atom) | 107.5 |
| C-C | [CH3] (methyl radical) + N#Cc1c[c]cnc1 | 105.0 |
| C-H | [CH2]c1cncc(C#N)c1 + [H] (hydrogen atom) | 90.4 |

### c1ccc(COC2CCc3c2ccc2ncccc32)nc1

| bond | radicals formed | bond dissociation enthalpy (kcal/mol) |
| --- | --- | --- |
| C-H | [c]1cc2c(c3cccnc13)CCC2OCc1ccccn1 + [H] (hydrogen atom) | 114.7 |
| C-H | [c]1ccc(COC2CCc3c2ccc2ncccc32)nc1 + [H] (hydrogen atom) | 113.4 |
| C-H | [c]1cccnc1COC1CCc2c1ccc1ncccc21 + [H] (hydrogen atom) | 113.3 |
| C-H | [c]1cnc2ccc3c(c2c1)CCC3OCc1ccccn1 + [H] (hydrogen atom) | 113.1 |
| C-H | [c]1cc2ncccc2c2c1C(OCc1ccccn1)CC2 + [H] (hydrogen atom) | 112.4 |
| C-H | [c]1ccnc2ccc3c(c12)CCC3OCc1ccccn1 + [H] (hydrogen atom) | 112.0 |
| C-H | [c]1ccnc(COC2CCc3c2ccc2ncccc32)c1 + [H] (hydrogen atom) | 111.7 |
| C-H | [c]1cccc(COC2CCc3c2ccc2ncccc32)n1 + [H] (hydrogen atom) | 107.6 |
| C-H | [c]1ccc2c3c(ccc2n1)C(OCc1ccccn1)CC3 + [H] (hydrogen atom) | 105.9 |
| C-H | [CH]1Cc2c(ccc3ncccc23)C1OCc1ccccn1 + [H] (hydrogen atom) | 97.2 |
| C-C | [c]1ccccn1 + [CH2]OC1CCc2c1ccc1ncccc21 | 96.6 |
| C-H | [CH]1CC(OCc2ccccn2)c2ccc3ncccc3c21 + [H] (hydrogen atom) | 85.8 |
| C-H | c1ccc(CO[C]2CCc3c2ccc2ncccc32)nc1 + [H] (hydrogen atom) | 84.2 |
| C-H | [CH](OC1CCc2c1ccc1ncccc21)c1ccccn1 + [H] (hydrogen atom) | 83.6 |
| C-O | [CH2]c1ccccn1 + [O]C1CCc2c1ccc1ncccc21 | 75.2 |
| C-O | [O]Cc1ccccn1 + [CH]1CCc2c1ccc1ncccc21 | 72.9 |

### COc1cccc(S(=O)(=O)NCF)c1

| bond | radicals formed | bond dissociation enthalpy (kcal/mol) |
| --- | --- | --- |
| C-H | COc1cc[c]c(S(=O)(=O)NCF)c1 + [H] (hydrogen atom) | 115.5 |
| C-H | COc1[c]ccc(S(=O)(=O)NCF)c1 + [H] (hydrogen atom) | 115.1 |
| C-H | COc1[c]c(S(=O)(=O)NCF)ccc1 + [H] (hydrogen atom) | 114.4 |
| C-H | COc1c[c]cc(S(=O)(=O)NCF)c1 + [H] (hydrogen atom) | 113.1 |
| C-F | [CH2]NS(=O)(=O)c1cccc(OC)c1 + [F] (fluorine atom) | 111.8 |
| N-H | COc1cccc(S(=O)(=O)[N]CF)c1 + [H] (hydrogen atom) | 105.2 |
| C-O | C[O] (methoxy radical) + O=S(=O)(NCF)c1c[c]ccc1 | 103.0 |
| C-H | COc1cccc(S(=O)(=O)N[CH]F)c1 + [H] (hydrogen atom) | 100.6 |
| C-H | [CH2]Oc1cccc(S(=O)(=O)NCF)c1 + [H] (hydrogen atom) | 98.3 |
| C-N | COc1cccc(S([NH])(=O)=O)c1 + [CH2]F | 95.3 |
| C-S | COc1c[c]ccc1 + O=[S](=O)NCF | 86.3 |
| N-S | COc1cccc([S](=O)=O)c1 + [NH]CF | 73.8 |
| C-O | [CH3] (methyl radical) + [O]c1cccc(S(=O)(=O)NCF)c1 | 67.8 |

### CC(=O)Cc1cccc(C=CS(C)(=O)=O)c1

| bond | radicals formed | bond dissociation enthalpy (kcal/mol) |
| --- | --- | --- |
| C-C | CC(=O)Cc1c[c]ccc1 + [CH]=CS(C)(=O)=O | 117.6 |
| C-H | CC(=O)Cc1[c]c(C=CS(C)(=O)=O)ccc1 + [H] (hydrogen atom) | 113.1 |
| C-H | CC(=O)Cc1[c]ccc(C=CS(C)(=O)=O)c1 + [H] (hydrogen atom) | 113.1 |
| C-H | CC(=O)Cc1c[c]cc(C=CS(C)(=O)=O)c1 + [H] (hydrogen atom) | 113.0 |
| C-H | CC(=O)Cc1cc[c]c(C=CS(C)(=O)=O)c1 + [H] (hydrogen atom) | 112.7 |
| C-H | CC(=O)Cc1cccc(C=[C]S(C)(=O)=O)c1 + [H] (hydrogen atom) | 111.6 |
| C-H | [CH2]S(=O)(=O)C=Cc1cccc(CC(C)=O)c1 + [H] (hydrogen atom) | 103.9 |
| C-H | CC(=O)Cc1cccc([C]=CS(C)(=O)=O)c1 + [H] (hydrogen atom) | 102.9 |
| C-C | [CH2]C(C)=O + CS(=O)(=O)C=Cc1c[c]ccc1 | 97.2 |
| C-H | [CH2]C(=O)Cc1cccc(C=CS(C)(=O)=O)c1 + [H] (hydrogen atom) | 96.3 |
| C-C | [CH3] (methyl radical) + CS(=O)(=O)C=Cc1cccc(C[C]=O)c1 | 85.6 |
| C-H | CC(=O)[CH]c1cccc(C=CS(C)(=O)=O)c1 + [H] (hydrogen atom) | 83.7 |
| C-S | [CH]=Cc1cccc(CC(C)=O)c1 + C[S](=O)=O | 81.8 |
| C-S | CC(=O)Cc1cccc(C=C[S](=O)=O)c1 + [CH3] (methyl radical) | 71.8 |
| C-C | C[C]=O (acetyl radical) + [CH2]c1cccc(C=CS(C)(=O)=O)c1 | 71.1 |

### CCC=CC=C[Si](C)(C)C

| bond | radicals formed | bond dissociation enthalpy (kcal/mol) |
| --- | --- | --- |
| C-C | [CH]=CCC + [CH]=C[Si](C)(C)C | 114.0 |
| C-H | CC[C]=CC=C[Si](C)(C)C + [H] (hydrogen atom) | 108.7 |
| C-H | CCC=CC=[C][Si](C)(C)C + [H] (hydrogen atom) | 103.3 |
| C-Si | [CH]=CC=CCC + C[Si](C)C | 103.1 |
| C-C | [CH2]C (ethyl radical) + [CH]=CC=C[Si](C)(C)C | 101.8 |
| C-H | [CH2]CC=CC=C[Si](C)(C)C + [H] (hydrogen atom) | 101.6 |
| C-H | [CH2][Si](C)(C)C=CC=CCC + [H] (hydrogen atom) | 101.4 |
| C-H | CCC=[C]C=C[Si](C)(C)C + [H] (hydrogen atom) | 101.0 |
| C-H | CCC=C[C]=C[Si](C)(C)C + [H] (hydrogen atom) | 98.7 |
| C-Si | CCC=CC=C[Si](C)C + [CH3] (methyl radical) | 90.7 |
| C-H | C[CH]C=CC=C[Si](C)(C)C + [H] (hydrogen atom) | 78.7 |
| C-C | [CH3] (methyl radical) + [CH2]C=CC=C[Si](C)(C)C | 69.5 |

### COC(=O)c1cnccc1OC(C)=O

| bond | radicals formed | bond dissociation enthalpy (kcal/mol) |
| --- | --- | --- |
| C-H | COC(=O)c1cnc[c]c1OC(C)=O + [H] (hydrogen atom) | 115.6 |
| C-H | COC(=O)c1[c]nccc1OC(C)=O + [H] (hydrogen atom) | 108.2 |
| C-H | COC(=O)c1cn[c]cc1OC(C)=O + [H] (hydrogen atom) | 107.9 |
| C-C | CO[C]=O + CC(=O)Oc1[c]cncc1 | 107.3 |
| C-O | C[O] (methoxy radical) + CC(=O)Oc1ccncc1[C]=O | 100.3 |
| C-O | COC(=O)c1[c]ccnc1 + CC([O])=O | 99.9 |
| C-H | [CH2]OC(=O)c1cnccc1OC(C)=O + [H] (hydrogen atom) | 99.6 |
| C-H | [CH2]C(=O)Oc1ccncc1C(=O)OC + [H] (hydrogen atom) | 99.3 |
| C-C | COC(=O)c1cnccc1O[C]=O + [CH3] (methyl radical) | 96.2 |
| C-O | [CH3] (methyl radical) + CC(=O)Oc1ccncc1C([O])=O | 88.9 |
| C-O | COC(=O)c1cnccc1[O] + C[C]=O (acetyl radical) | 85.2 |

### CN(CCl)c1ccsn1

| bond | radicals formed | bond dissociation enthalpy (kcal/mol) |
| --- | --- | --- |
| C-H | CN(CCl)c1c[c]sn1 + [H] (hydrogen atom) | 116.9 |
| C-H | CN(CCl)c1[c]csn1 + [H] (hydrogen atom) | 115.5 |
| C-N | C[N]CCl + [c]1ccsn1 | 101.3 |
| C-H | CN([CH]Cl)c1ccsn1 + [H] (hydrogen atom) | 95.5 |
| C-H | [CH2]N(CCl)c1ccsn1 + [H] (hydrogen atom) | 94.7 |
| C-Cl | [CH2]N(C)c1ccsn1 + [Cl] (chlorine atom) | 78.8 |
| C-N | [CH3] (methyl radical) + ClC[N]c1ccsn1 | 77.5 |
| C-N | C[N]c1ccsn1 + [CH2]Cl | 75.8 |